Acidities, computed (gas phase, 298.15 K, machine-learned potential, ±0.5 kcal/mol)

C#Cc1noc(C)n1

ion formed        atom  deprotonation enthalpy (kcal/mol)
[C-]#Cc1noc(C)n1  C     363.7

CC(=O)c1cc(Cc2ccccc2)ccn1

ion formed                      atom  deprotonation enthalpy (kcal/mol)
[CH2-]C(=O)c1cc(Cc2ccccc2)ccn1  C     361.9